Calculated bond dissociation enthalpies of CC(=O)c1cccc(NC(=O)CC#N)c1 (gas phase, 298.15 K, machine-learned potential, ±3 kJ/mol):

{"bond": "C-C", "radicals_formed": "[CH2]C(=O)Nc1cccc(C(C)=O)c1 + [C]#N", "bond_dissociation_enthalpy_kj_per_mol": 482}
{"bond": "C-H", "radicals_formed": "CC(=O)c1cc[c]c(NC(=O)CC#N)c1 + [H] (hydrogen atom)", "bond_dissociation_enthalpy_kj_per_mol": 475}
{"bond": "C-N", "radicals_formed": "CC(=O)c1c[c]ccc1 + N#CCC([NH])=O", "bond_dissociation_enthalpy_kj_per_mol": 474}
{"bond": "C-H", "radicals_formed": "CC(=O)c1c[c]cc(NC(=O)CC#N)c1 + [H] (hydrogen atom)", "bond_dissociation_enthalpy_kj_per_mol": 473}
{"bond": "C-H", "radicals_formed": "CC(=O)c1[c]ccc(NC(=O)CC#N)c1 + [H] (hydrogen atom)", "bond_dissociation_enthalpy_kj_per_mol": 472}
{"bond": "C-H", "radicals_formed": "CC(=O)c1[c]c(NC(=O)CC#N)ccc1 + [H] (hydrogen atom)", "bond_dissociation_enthalpy_kj_per_mol": 470}
{"bond": "N-H", "radicals_formed": "CC(=O)c1cccc([N]C(=O)CC#N)c1 + [H] (hydrogen atom)", "bond_dissociation_enthalpy_kj_per_mol": 411}
{"bond": "C-C", "radicals_formed": "C[C]=O (acetyl radical) + N#CCC(=O)Nc1c[c]ccc1", "bond_dissociation_enthalpy_kj_per_mol": 410}
{"bond": "C-H", "radicals_formed": "[CH2]C(=O)c1cccc(NC(=O)CC#N)c1 + [H] (hydrogen atom)", "bond_dissociation_enthalpy_kj_per_mol": 404}
{"bond": "C-H", "radicals_formed": "CC(=O)c1cccc(NC(=O)[CH]C#N)c1 + [H] (hydrogen atom)", "bond_dissociation_enthalpy_kj_per_mol": 381}
{"bond": "C-N", "radicals_formed": "CC(=O)c1cccc([NH])c1 + N#CC[C]=O", "bond_dissociation_enthalpy_kj_per_mol": 367}
{"bond": "C-C", "radicals_formed": "[CH3] (methyl radical) + N#CCC(=O)Nc1cccc([C]=O)c1", "bond_dissociation_enthalpy_kj_per_mol": 358}
{"bond": "C-C", "radicals_formed": "CC(=O)c1cccc(N[C]=O)c1 + [CH2]C#N", "bond_dissociation_enthalpy_kj_per_mol": 333}